**Electron affinities of radicals (calculated, gas phase, 298.15 K, ±3 kJ/mol)**

radical                               anion                                  electron affinity (kJ/mol)
CCc1cccc(S(=O)(=O)N[CH]C=O)c1         CCc1cccc(S(=O)(=O)N[CH-]C=O)c1         232.3
CCc1cccc(S(=O)(=O)N[CH]S(C)(=O)=O)c1  CCc1cccc(S(=O)(=O)N[CH-]S(C)(=O)=O)c1  234.2
[CH2]C(=O)OCNS(=O)(=O)c1cccc(CC)c1    [CH2-]C(=O)OCNS(=O)(=O)c1cccc(CC)c1    238.6
CCc1cccc(S(=O)(=O)[N]CC2CC2)c1        CCc1cccc(S(=O)(=O)[N-]CC2CC2)c1        302.2
CCc1cccc(S(=O)(=O)[N]CN(C)C)c1        CCc1cccc(S(=O)(=O)[N-]CN(C)C)c1        314.1
CCc1cccc(S(=O)(=O)[N]CC=O)c1          CCc1cccc(S(=O)(=O)[N-]CC=O)c1          343.0
CCc1cccc(S(=O)(=O)[N]COC(C)=O)c1      CCc1cccc(S(=O)(=O)[N-]COC(C)=O)c1      347.6
CCc1cccc(S(=O)(=O)[N]CS(C)(=O)=O)c1   CCc1cccc(S(=O)(=O)[N-]CS(C)(=O)=O)c1   372.1